# Computed conformers (gas phase, atoms numbered as in the SMILES, hydrogens last, ±0.004 eV)

## CC(=O)OC#[N+][O-]

| conformer | shape | relative energy (eV) |
| --- | --- | --- |
| 1 | C1-C2-O4-C5 -180° | 0.000 |
| 2 | C1-C2-O4-C5 1° | 0.205 |

## CC(=O)c1ccc(N(C)c2ccccc2)cc1

| conformer | shape | relative energy (eV) |
| --- | --- | --- |
| 1 | C1-C2-C4-C5 -1°; C6-C7-N8-C9 3°; C7-N8-C10-C11 -139° | 0.000 |
| 2 | C1-C2-C4-C5 179°; C6-C7-N8-C9 -3°; C7-N8-C10-C11 -44° | 0.002 |
| 3 | C1-C2-C4-C5 -180°; C6-C7-N8-C9 -57°; C7-N8-C10-C11 -42° | 0.040 |
| 4 | C1-C2-C4-C5 -180°; C6-C7-N8-C9 -123°; C7-N8-C10-C11 -141° | 0.045 |